## Conformers of COCc1ccc(CCl)[nH]1, computed (gas phase, atoms numbered as in the SMILES, hydrogens last, machine-learned potential, ±0.004 eV)

conformer: shape | relative energy (eV)
1: C1-O2-C3-C4 -68°; O2-C3-C4-C5 135°; C6-C7-C8-Cl9 -114° | 0.000
2: C1-O2-C3-C4 67°; O2-C3-C4-C5 -133°; C6-C7-C8-Cl9 -120° | 0.010
3: C1-O2-C3-C4 -178°; O2-C3-C4-C5 -142°; C6-C7-C8-Cl9 -116° | 0.040
4: C1-O2-C3-C4 -61°; O2-C3-C4-C5 -75°; C6-C7-C8-Cl9 123° | 0.084